# Electron affinities of radicals, computed (isolated molecules, 298.15 K, from a machine-learned potential, ±0.7 kcal/mol)

| radical | anion | electron affinity (kcal/mol) |
| --- | --- | --- |
| CC(C1=C[N]C(C(CO)[N+](=O)[O-])=C1)c1cccnc1 | CC(c1cccnc1)c1c[n-]c(C(CO)[N+](=O)[O-])c1 | 72.2 |